Electron affinities of radicals, calculated (isolated molecules, 298.15 K, machine-learned potential, ±0.02 eV):

{"radical": "N#C[CH]C=CC(=O)CC=O", "anion": "N#C[CH-]C=CC(=O)CC=O", "electron_affinity_ev": 2.955}
{"radical": "N#CCC=CC(=O)[CH]C=O", "anion": "N#CCC=CC(=O)[CH-]C=O", "electron_affinity_ev": 3.208}